Electron affinities of radicals (computed, gas phase, 298.15 K, ±2 kJ/mol):

radical: anion, electron affinity (kJ/mol)
C[C](C#N)N(C)C: C[C-](C#N)N(C)C, 88
C[C](C#N)Cc1ccc(F)cc1: C[C-](C#N)Cc1ccc(F)cc1, 146